## Computed conformers (isolated molecules, atoms numbered as in the SMILES, hydrogens last, ±0.004 eV)

### C=C[C@H](OC/C=C\[C@H]1CO1)[N+](=O)[O-]

conformer: shape | ΔE (eV)
- 1: C1-C2-C3-O4 -5°; C2-C3-O4-C5 166°; C3-O4-C5-C6 -68°; O4-C5-C6-C7 115°; C6-C7-C8-C9 -94° | 0.000
- 2: C1-C2-C3-O4 -4°; C2-C3-O4-C5 168°; C3-O4-C5-C6 -68°; O4-C5-C6-C7 120°; C6-C7-C8-C9 147° | 0.015
- 3: C1-C2-C3-O4 -137°; C2-C3-O4-C5 172°; C3-O4-C5-C6 -177°; O4-C5-C6-C7 -76°; C6-C7-C8-C9 147° | 0.045
- 4: C1-C2-C3-O4 -5°; C2-C3-O4-C5 156°; C3-O4-C5-C6 69°; O4-C5-C6-C7 -102°; C6-C7-C8-C9 -83° | 0.051

### C=C[C@H](OC/C=C\[C@@H]1CO1)[N+](=O)[O-]

- 1: C1-C2-C3-O4 -4°; C2-C3-O4-C5 157°; C3-O4-C5-C6 72°; O4-C5-C6-C7 -117°; C6-C7-C8-C9 98° | 0.000
- 2: C1-C2-C3-O4 -136°; C2-C3-O4-C5 177°; C3-O4-C5-C6 -60°; O4-C5-C6-C7 109°; C6-C7-C8-C9 -141° | 0.025
- 3: C1-C2-C3-O4 -4°; C2-C3-O4-C5 167°; C3-O4-C5-C6 176°; O4-C5-C6-C7 -128°; C6-C7-C8-C9 55° | 0.071
- 4: C1-C2-C3-O4 -140°; C2-C3-O4-C5 171°; C3-O4-C5-C6 172°; O4-C5-C6-C7 -130°; C6-C7-C8-C9 56° | 0.092
- 5: C1-C2-C3-O4 -4°; C2-C3-O4-C5 167°; C3-O4-C5-C6 -68°; O4-C5-C6-C7 -41°; C6-C7-C8-C9 -68° | 0.159

### C=C[C@H](OC/C=C/C=O)Oc1ccccc1

- 1: C1-C2-C3-O4 128°; C2-C3-O4-C5 -64°; C3-O4-C5-C6 127°; O4-C5-C6-C7 -5°; C6-C7-C8-O9 178° | 0.000
- 2: C1-C2-C3-O4 133°; C2-C3-O4-C5 -66°; C3-O4-C5-C6 176°; O4-C5-C6-C7 -134°; C6-C7-C8-O9 179° | 0.012
- 3: C1-C2-C3-O4 -99°; C2-C3-O4-C5 -57°; C3-O4-C5-C6 -168°; O4-C5-C6-C7 2°; C6-C7-C8-O9 180° | 0.015
- 4: C1-C2-C3-O4 -20°; C2-C3-O4-C5 -67°; C3-O4-C5-C6 -107°; O4-C5-C6-C7 -128°; C6-C7-C8-O9 178° | 0.022